**Conformers (computed, gas phase, atoms numbered as in the SMILES, hydrogens last, ±0.004 eV)**

**O=C1OC[C@H](c2cccs2)[C@H]1S**

| conformer | shape | relative energy (eV) |
| --- | --- | --- |
| 1 | C4-C5-C6-C7 125°; C5-C11-S12-H20 145° | 0.000 |
| 2 | C4-C5-C6-C7 -30°; C5-C11-S12-H20 163° | 0.019 |
| 3 | C4-C5-C6-C7 124°; C5-C11-S12-H20 -59° | 0.027 |
| 4 | C4-C5-C6-C7 -53°; C5-C11-S12-H20 145° | 0.032 |
| 5 | C4-C5-C6-C7 -60°; C5-C11-S12-H20 145° | 0.034 |

**O=C1OC[C@H](c2cccs2)[C@@H]1S**

| conformer | shape | relative energy (eV) |
| --- | --- | --- |
| 1 | C4-C5-C6-C7 -26°; C5-C11-S12-H20 -160° | 0.000 |
| 2 | C4-C5-C6-C7 -173°; C5-C11-S12-H20 -157° | 0.039 |
| 3 | C4-C5-C6-C7 -40°; C5-C11-S12-H20 -61° | 0.046 |
| 4 | C4-C5-C6-C7 -21°; C5-C11-S12-H20 53° | 0.049 |
| 5 | C4-C5-C6-C7 139°; C5-C11-S12-H20 -158° | 0.054 |